Computed conformers of C=C/C=C(\C(=O)Br)c1cccs1 (gas phase, atoms numbered as in the SMILES, hydrogens last, machine-learned potential, ±0.1 kcal/mol)

| conformer | shape | ΔE (kcal/mol) |
| --- | --- | --- |
| 1 | C1-C2-C3-C4 179°; C3-C4-C5-O6 42°; C3-C4-C8-C9 43° | 0.00 |
| 2 | C1-C2-C3-C4 179°; C3-C4-C5-O6 66°; C3-C4-C8-C9 -34° | 1.31 |
| 3 | C1-C2-C3-C4 39°; C3-C4-C5-O6 -108°; C3-C4-C8-C9 168° | 2.84 |
| 4 | C1-C2-C3-C4 39°; C3-C4-C5-O6 65°; C3-C4-C8-C9 38° | 3.94 |